# Conformers, computed (gas phase, atoms numbered as in the SMILES, hydrogens last, from a machine-learned potential, ±0.1 kcal/mol)

## CC(=O)N[C@H]1CCN(O)C(=O)C1

conformer,shape,relative energy (kcal/mol)
1,C1-C2-N4-C5 -178°; C2-N4-C5-C6 75°; C7-N8-O9-H22 -162°; hydrogen bond O9-H···O11 1.91 Å,0.00
2,C1-C2-N4-C5 -180°; C2-N4-C5-C6 -61°; C7-N8-O9-H22 -160°; hydrogen bond O9-H···O11 1.90 Å,1.40
3,C1-C2-N4-C5 -174°; C2-N4-C5-C6 -85°; C7-N8-O9-H22 150°; hydrogen bond O9-H···O11 1.91 Å,3.11
4,C1-C2-N4-C5 172°; C2-N4-C5-C6 157°; C7-N8-O9-H22 -147°; hydrogen bond O9-H···O11 1.93 Å,3.60
5,C1-C2-N4-C5 -13°; C2-N4-C5-C6 149°; C7-N8-O9-H22 -159°; hydrogen bond O9-H···O11 1.91 Å,3.62

## CC(=O)N[C@H]1CCN([N+](=O)[O-])C(=O)C1

conformer,shape,relative energy (kcal/mol)
1,C1-C2-N4-C5 174°; C2-N4-C5-C6 74°; C7-N8-N9-O10 13°,0.00
2,C1-C2-N4-C5 -178°; C2-N4-C5-C6 76°; C7-N8-N9-O10 -15°,0.68
3,C1-C2-N4-C5 -177°; C2-N4-C5-C6 -63°; C7-N8-N9-O10 164°,1.53
4,C1-C2-N4-C5 -178°; C2-N4-C5-C6 -59°; C7-N8-N9-O10 -162°,3.04

## CC(=O)NN1CC[C@H](C(C)=O)CC1=O

conformer,shape,relative energy (kcal/mol)
1,C1-C2-N4-N5 -164°; C2-N4-N5-C6 -87°; C7-C8-C9-C10 166°,0.00
2,C1-C2-N4-N5 -165°; C2-N4-N5-C6 -83°; C7-C8-C9-C10 83°,0.34
3,C1-C2-N4-N5 166°; C2-N4-N5-C6 79°; C7-C8-C9-C10 84°,0.50
4,C1-C2-N4-N5 -166°; C2-N4-N5-C6 -82°; C7-C8-C9-C10 -165°,0.75
5,C1-C2-N4-N5 165°; C2-N4-N5-C6 82°; C7-C8-C9-C10 -78°,1.62

## CC(=O)NN1CC[C@H](C(C)C)CC1=O

conformer,shape,relative energy (kcal/mol)
1,C1-C2-N4-N5 166°; C2-N4-N5-C6 81°; C7-C8-C9-C10 60°,0.00
2,C1-C2-N4-N5 -163°; C2-N4-N5-C6 -86°; C7-C8-C9-C10 -61°,0.14
3,C1-C2-N4-N5 166°; C2-N4-N5-C6 81°; C7-C8-C9-C10 -61°,0.25
4,C1-C2-N4-N5 165°; C2-N4-N5-C6 82°; C7-C8-C9-C10 173°,0.39
5,C1-C2-N4-N5 -20°; C2-N4-N5-C6 119°; C7-C8-C9-C10 -178°,1.83

## CC(=O)NN1CC[C@H](C)CC1=O

conformer,shape,relative energy (kcal/mol)
1,C1-C2-N4-N5 -161°; C2-N4-N5-C6 -87°,0.00
2,C1-C2-N4-N5 166°; C2-N4-N5-C6 81°,0.16
3,C1-C2-N4-N5 166°; C2-N4-N5-C6 86°,0.28
4,C1-C2-N4-N5 -165°; C2-N4-N5-C6 -81°,0.94
5,C1-C2-N4-N5 -19°; C2-N4-N5-C6 119°,2.01

## CC(=O)NN1CC[C@H](C2CC2)CC1=O

conformer,shape,relative energy (kcal/mol)
1,C1-C2-N4-N5 -161°; C2-N4-N5-C6 -87°; C7-C8-C9-C10 86°,0.00
2,C1-C2-N4-N5 164°; C2-N4-N5-C6 82°; C7-C8-C9-C10 85°,0.25
3,C1-C2-N4-N5 -163°; C2-N4-N5-C6 -87°; C7-C8-C9-C10 -78°,1.67
4,C1-C2-N4-N5 -19°; C2-N4-N5-C6 120°; C7-C8-C9-C10 154°,2.06
5,C1-C2-N4-N5 20°; C2-N4-N5-C6 -110°; C7-C8-C9-C10 85°,2.39